## Geometry, computed (gas phase, Å, at the energy minimum)

### O=C(C(=O)[N+](=O)[O-])c1ccc(C(F)(F)F)cc1, C9H4F3NO4

Rotational constants (GHz): 1.380, 0.188, 0.181

21
C9H4F3NO4
O -1.2311 -2.6119 -1.1373
C -1.2251 -1.4046 -1.0854
C -2.2510 -0.7068 -1.9814
O -3.1083 0.0437 -1.6667
N -2.1267 -1.1649 -3.4353
O -3.1397 -1.3436 -4.0716
O -0.9692 -1.2450 -3.8207
C -0.3832 -0.5962 -0.1841
C -0.4034 0.7969 -0.2165
C 0.4225 1.5185 0.6362
C 1.2567 0.8409 1.5151
C 2.1841 1.6117 2.4137
F 3.4056 1.7086 1.8750
F 2.3247 1.0166 3.6009
F 1.7487 2.8534 2.6329
C 1.2832 -0.5527 1.5501
C 0.4633 -1.2715 0.6992
H -1.0609 1.3241 -0.8922
H 0.4107 2.5976 0.6227
H 1.9367 -1.0628 2.2421
H 0.4624 -2.3517 0.7034

### O=C(C(=O)[N+](=O)[O-])c1ccc(F)cc1, C8H4FNO4

Rotational constants (GHz): 1.844, 0.344, 0.323

18
C8H4FNO4
O 1.4929 -2.0694 0.0049
C 0.8300 -1.1704 0.4703
C 0.9167 -1.0287 1.9913
O 0.0560 -1.1476 2.7921
N 2.3603 -0.7897 2.4465
O 2.9787 -0.0279 1.7169
O 2.7344 -1.3037 3.4757
C -0.0714 -0.2916 -0.2837
C -0.1847 -0.4930 -1.6630
C -0.9990 0.3288 -2.4203
C -1.6874 1.3473 -1.7764
F -2.4721 2.1449 -2.5042
C -1.5954 1.5726 -0.4143
C -0.7766 0.7411 0.3361
H 0.3761 -1.2943 -2.1218
H -1.1082 0.2014 -3.4865
H -2.1527 2.3802 0.0344
H -0.6976 0.9000 1.4019